Geometry, computed (isolated molecules, Å, at the energy minimum):

**O=C(O)c1ccncc1Cc1ccccc1, C13H11NO2**

Rotational constants (GHz): 0.850, 0.411, 0.330

27
C13H11NO2
C -0.552 0.097 -1.476
H -2.831 -0.621 -0.173
H -3.199 -2.576 1.293
H -1.338 -4.136 1.773
N 2.900 1.598 -1.403
H -0.308 -0.276 -2.472
H 1.248 -1.788 -0.702
C -0.774 -1.078 -0.549
H 1.864 0.290 -2.599
C 0.071 -3.056 0.562
H -1.470 0.674 -1.551
C 1.795 0.923 -1.722
C 0.271 -1.961 -0.269
C 2.841 2.379 -0.325
C 0.549 1.814 0.097
C 1.699 2.516 0.450
C -0.695 2.005 0.894
O -1.815 1.787 0.507
C -2.225 -2.409 0.856
H -1.304 2.598 2.547
H 3.744 2.918 -0.071
C -2.022 -1.311 0.025
O -0.442 2.489 2.126
C -1.180 -3.284 1.127
H 0.890 -3.732 0.767
C 0.586 0.976 -1.025
H 1.697 3.164 1.313

**O=C(O)c1ccncc1F, C6H4FNO2**

Rotational constants (GHz): 2.360, 1.213, 0.801

14
C6H4FNO2
O -1.856 1.293 -1.564
C -1.527 1.021 -0.438
H 0.144 0.007 -2.196
C 1.279 -0.897 1.305
H 1.605 -1.157 2.303
C -0.316 0.212 -0.121
C 1.589 -0.997 -0.950
H 2.195 -1.356 -1.771
F -0.521 0.236 2.250
C 0.454 -0.243 -1.192
O -2.213 1.417 0.641
H -2.963 1.926 0.306
N 2.005 -1.325 0.278
C 0.126 -0.136 1.148

**O=C(O)c1ccncc1[N+](=O)[O-], C6H4N2O4**

Rotational constants (GHz): 1.225, 1.060, 0.622

16
C6H4N2O4
N -0.100 0.403 -2.040
H 1.419 -2.100 2.287
H 1.180 -1.890 -1.817
C -0.906 1.533 0.623
C 0.225 -0.276 -0.787
C 1.068 -1.562 1.417
H 0.149 0.025 2.551
C 0.359 -0.376 1.571
N 1.355 -2.109 0.234
H -2.530 2.298 0.109
O -2.068 1.462 -0.039
C 0.937 -1.465 -0.854
O -0.584 2.436 1.343
O -0.093 1.625 -2.024
O -0.320 -0.298 -3.015
C -0.090 0.292 0.440

**O=C(O)c1cnccc1-c1ccccc1, C12H9NO2**

Rotational constants (GHz): 1.017, 0.493, 0.367

24
C12H9NO2
H -0.771 0.341 -2.369
C 0.702 -3.174 -0.822
C 0.817 2.771 0.175
C 0.749 1.414 0.460
H -0.524 -3.267 2.177
O -0.794 -0.933 3.300
H 1.040 -1.451 -2.053
H 0.358 4.316 -1.244
C 0.145 -0.923 -0.172
C -0.307 -1.472 1.033
C 0.308 3.259 -1.024
H 1.155 1.036 1.390
O -1.808 0.236 1.681
C -0.959 -0.706 2.129
H 1.269 3.447 0.887
C -0.261 2.382 -1.941
C 0.177 0.528 -0.455
C 0.654 -1.819 -1.113
H -0.661 2.756 -2.873
C -0.319 1.022 -1.661
H -2.179 0.658 2.467
H 1.102 -3.871 -1.546
C -0.190 -2.849 1.236
N 0.297 -3.700 0.338